**Calculated conformers (gas phase, atoms numbered as in the SMILES, hydrogens last, ±0.1 kcal/mol)**

**CN(C)[C@H]1OO[C@H]2CCCCC[C@H]12**

conformer	shape	energy above the lowest (kcal/mol)
1	C1-N2-C4-O5 54°	0.00
2	C1-N2-C4-O5 172°	0.78
3	C1-N2-C4-O5 -61°	0.87
4	C1-N2-C4-O5 -54°	1.87
5	C1-N2-C4-O5 173°	2.26

**CN(C)[C@H]1OO[C@@H]2CCCCC[C@H]21**

conformer	shape	energy above the lowest (kcal/mol)
1	C1-N2-C4-O5 68°	0.00
2	C1-N2-C4-O5 73°	1.27
3	C1-N2-C4-O5 167°	3.19
4	C1-N2-C4-O5 28°	3.22
5	C1-N2-C4-O5 -57°	3.58

**CN(C)[C@H]1OO[C@@H]2CCCCC[C@@H]21**

conformer	shape	energy above the lowest (kcal/mol)
1	C1-N2-C4-O5 -55°	0.00
2	C1-N2-C4-O5 -60°	2.82
3	C1-N2-C4-O5 172°	2.85
4	C1-N2-C4-O5 167°	4.32
5	C1-N2-C4-O5 165°	4.93